**Calculated electron affinities of radicals (gas phase, 298.15 K, ±0.5 kcal/mol)**

{"radical": "[C]#Cc1ccc(C=C)s1", "anion": "[C-]#Cc1ccc(C=C)s1", "electron_affinity_kcal_per_mol": 73.0}
{"radical": "[C]#Cc1ccc(CC)s1", "anion": "[C-]#Cc1ccc(CC)s1", "electron_affinity_kcal_per_mol": 69.6}
{"radical": "[C]#Cc1ccc(CN)s1", "anion": "[C-]#Cc1ccc(CN)s1", "electron_affinity_kcal_per_mol": 72.4}
{"radical": "C#Cc1ccc(C[NH])s1", "anion": "C#Cc1ccc(C[NH-])s1", "electron_affinity_kcal_per_mol": 30.1}
{"radical": "[C]#Cc1ccc(N)s1", "anion": "[C-]#Cc1ccc(N)s1", "electron_affinity_kcal_per_mol": 62.8}
{"radical": "C#Cc1ccc([NH])s1", "anion": "C#Cc1ccc([NH-])s1", "electron_affinity_kcal_per_mol": 42.8}
{"radical": "[C]#Cc1ccc(OC)s1", "anion": "[C-]#Cc1ccc(OC)s1", "electron_affinity_kcal_per_mol": 65.6}